Bond dissociation enthalpies of NCC(F)CC(F)F (computed, isolated molecules, 298.15 K, machine-learned potential, ±0.02 eV)

bond: radicals formed | bond dissociation enthalpy (eV)
C-F: NCC(F)C[CH]F + fluorine atom, [F] | 5.272
C-F: NC[CH]CC(F)F + fluorine atom, [F] | 4.997
C-H: NCC(F)[CH]C(F)F + hydrogen atom, [H] | 4.494
C-H: NCC(F)C[C](F)F + hydrogen atom, [H] | 4.432
N-H: [NH]CC(F)CC(F)F + hydrogen atom, [H] | 4.389
C-H: NC[C](F)CC(F)F + hydrogen atom, [H] | 4.324
C-C: [CH2]C(F)CN + F[CH]F | 4.187
C-C: NC[CH]F + [CH2]C(F)F | 4.087
C-H: N[CH]C(F)CC(F)F + hydrogen atom, [H] | 3.989
C-N: amino radical, [NH2] + [CH2]C(F)CC(F)F | 3.806
C-C: [CH2]N + F[CH]CC(F)F | 3.719